# Computed reaction energies (isolated molecules, 298.15 K, ±3 kJ/mol)

reaction	ΔH (kJ/mol)
C=Cc1ccncc1NC(C)=O + Br → CC(=O)Nc1cnccc1C(C)Br	-77.2
C=Cc1ccncc1NC(C)=O + Cl → CC(=O)Nc1cnccc1CCCl	-58.4
C=Cc1ccncc1OC(C)=O + O → C=Cc1ccncc1O + CC(=O)O	-9.6
C=Cc1ccncc1OC(C)=O + Br → CC(=O)Oc1cnccc1CCBr	-69.0
C=Cc1ccncc1S(C)(=O)=O + ClCl → C=Cc1ccncc1S(=O)(=O)CCl + Cl	-96.1
C=Cc1ccncc1S(C)(=O)=O + Br → CC(Br)c1ccncc1S(C)(=O)=O	-68.3
C=Cc1ccncc1[N+](=O)[O-] + [H][H] → CCc1ccncc1[N+](=O)[O-]	-126.9
C=Cc1ccncc1[N+](=O)[O-] + 3 [H][H] → C=Cc1ccncc1N + 2 O	-477.4
C=Cc1cnccc1Br + C=CC=C → Brc1ccncc1C1CC=CCC1	-160.3
C=Cc1cnccc1Br + O[N+](=O)[O-] → C=Cc1c(Br)ccnc1[N+](=O)[O-] + O	-101.7
C=Cc1cnccc1C + BrBr → Cc1ccncc1C(Br)CBr	-109.7
C=Cc1cnccc1C + Cl → Cc1ccncc1CCCl	-55.5